Bond dissociation enthalpies, calculated (isolated molecules, 298.15 K, ±0.5 kcal/mol):

NC(C(=O)NCBr)[N+](=O)[O-]

{"bond": "C-N", "radicals_formed": "N[CH]C(=O)NCBr + O=[N+][O-]", "bond_dissociation_enthalpy_kcal_per_mol": 48.1}
{"bond": "C-Br", "radicals_formed": "[CH2]NC(=O)C(N)[N+](=O)[O-] + [Br]", "bond_dissociation_enthalpy_kcal_per_mol": 63.6}
{"bond": "C-C", "radicals_formed": "N[CH][N+](=O)[O-] + O=[C]NCBr", "bond_dissociation_enthalpy_kcal_per_mol": 72.0}
{"bond": "C-H", "radicals_formed": "N[C](C(=O)NCBr)[N+](=O)[O-] + [H]", "bond_dissociation_enthalpy_kcal_per_mol": 75.7}
{"bond": "C-N", "radicals_formed": "[NH2] + O=C([CH][N+](=O)[O-])NCBr", "bond_dissociation_enthalpy_kcal_per_mol": 87.7}
{"bond": "C-H", "radicals_formed": "NC(C(=O)N[CH]Br)[N+](=O)[O-] + [H]", "bond_dissociation_enthalpy_kcal_per_mol": 96.9}
{"bond": "C-N", "radicals_formed": "[NH]C(=O)C(N)[N+](=O)[O-] + [CH2]Br", "bond_dissociation_enthalpy_kcal_per_mol": 98.3}
{"bond": "C-N", "radicals_formed": "NC([C]=O)[N+](=O)[O-] + [NH]CBr", "bond_dissociation_enthalpy_kcal_per_mol": 100.9}
{"bond": "N-H", "radicals_formed": "[NH]C(C(=O)NCBr)[N+](=O)[O-] + [H]", "bond_dissociation_enthalpy_kcal_per_mol": 107.0}
{"bond": "N-H", "radicals_formed": "NC(C(=O)[N]CBr)[N+](=O)[O-] + [H]", "bond_dissociation_enthalpy_kcal_per_mol": 112.7}

O=CCC(CF)CC(F)F

{"bond": "C-C", "radicals_formed": "[CH2]C=O + FC[CH]CC(F)F", "bond_dissociation_enthalpy_kcal_per_mol": 81.9}
{"bond": "C-C", "radicals_formed": "[CH]=O + [CH2]C(CF)CC(F)F", "bond_dissociation_enthalpy_kcal_per_mol": 83.7}
{"bond": "C-H", "radicals_formed": "O=[C]CC(CF)CC(F)F + [H]", "bond_dissociation_enthalpy_kcal_per_mol": 89.8}
{"bond": "C-C", "radicals_formed": "O=CC[CH]CC(F)F + [CH2]F", "bond_dissociation_enthalpy_kcal_per_mol": 90.3}
{"bond": "C-C", "radicals_formed": "O=CC[CH]CF + [CH2]C(F)F", "bond_dissociation_enthalpy_kcal_per_mol": 90.8}
{"bond": "C-H", "radicals_formed": "O=C[CH]C(CF)CC(F)F + [H]", "bond_dissociation_enthalpy_kcal_per_mol": 92.2}
{"bond": "C-C", "radicals_formed": "[CH2]C(CF)CC=O + F[CH]F", "bond_dissociation_enthalpy_kcal_per_mol": 95.4}
{"bond": "C-H", "radicals_formed": "O=CC[C](CF)CC(F)F + [H]", "bond_dissociation_enthalpy_kcal_per_mol": 98.0}
{"bond": "C-H", "radicals_formed": "O=CCC([CH]F)CC(F)F + [H]", "bond_dissociation_enthalpy_kcal_per_mol": 100.0}
{"bond": "C-H", "radicals_formed": "O=CCC(CF)C[C](F)F + [H]", "bond_dissociation_enthalpy_kcal_per_mol": 100.4}
{"bond": "C-H", "radicals_formed": "O=CCC([CH]C(F)F)CF + [H]", "bond_dissociation_enthalpy_kcal_per_mol": 101.2}
{"bond": "C-F", "radicals_formed": "[CH2]C(CC=O)CC(F)F + [F]", "bond_dissociation_enthalpy_kcal_per_mol": 113.1}
{"bond": "C-F", "radicals_formed": "O=CCC(CF)C[CH]F + [F]", "bond_dissociation_enthalpy_kcal_per_mol": 120.2}

ON=CC(Cl)N(C(=NO)C(F)(F)F)c1nc(F)ns1

{"bond": "C-N", "radicals_formed": "ON=C[CH]Cl + ON=C([N]c1nc(F)ns1)C(F)(F)F", "bond_dissociation_enthalpy_kcal_per_mol": 53.1}
{"bond": "N-O", "radicals_formed": "[N]=C(N(c1nc(F)ns1)C(Cl)C=NO)C(F)(F)F + [OH]", "bond_dissociation_enthalpy_kcal_per_mol": 63.0}
{"bond": "N-O", "radicals_formed": "[OH] + [N]=CC(Cl)N(C(=NO)C(F)(F)F)c1nc(F)ns1", "bond_dissociation_enthalpy_kcal_per_mol": 63.3}
{"bond": "C-Cl", "radicals_formed": "ON=C[CH]N(C(=NO)C(F)(F)F)c1nc(F)ns1 + [Cl]", "bond_dissociation_enthalpy_kcal_per_mol": 64.8}
{"bond": "C-N", "radicals_formed": "ON=CC(Cl)[N]c1nc(F)ns1 + ON=[C]C(F)(F)F", "bond_dissociation_enthalpy_kcal_per_mol": 79.6}
{"bond": "C-H", "radicals_formed": "ON=C[C](Cl)N(C(=NO)C(F)(F)F)c1nc(F)ns1 + [H]", "bond_dissociation_enthalpy_kcal_per_mol": 84.3}
{"bond": "O-H", "radicals_formed": "[O]N=C(N(c1nc(F)ns1)C(Cl)C=NO)C(F)(F)F + [H]", "bond_dissociation_enthalpy_kcal_per_mol": 84.5}
{"bond": "O-H", "radicals_formed": "[O]N=CC(Cl)N(C(=NO)C(F)(F)F)c1nc(F)ns1 + [H]", "bond_dissociation_enthalpy_kcal_per_mol": 85.4}
{"bond": "C-N", "radicals_formed": "ON=CC(Cl)[N]C(=NO)C(F)(F)F + Fc1n[c]sn1", "bond_dissociation_enthalpy_kcal_per_mol": 88.0}
{"bond": "C-C", "radicals_formed": "[CH]=NO + ON=C(N([CH]Cl)c1nc(F)ns1)C(F)(F)F", "bond_dissociation_enthalpy_kcal_per_mol": 89.9}
{"bond": "C-C", "radicals_formed": "ON=[C]N(c1nc(F)ns1)C(Cl)C=NO + F[C](F)F", "bond_dissociation_enthalpy_kcal_per_mol": 92.7}
{"bond": "C-H", "radicals_formed": "ON=[C]C(Cl)N(C(=NO)C(F)(F)F)c1nc(F)ns1 + [H]", "bond_dissociation_enthalpy_kcal_per_mol": 108.4}
{"bond": "C-F", "radicals_formed": "ON=CC(Cl)N(C(=NO)[C](F)F)c1nc(F)ns1 + [F]", "bond_dissociation_enthalpy_kcal_per_mol": 113.8}
{"bond": "C-F", "radicals_formed": "ON=CC(Cl)N(C(=NO)C(F)(F)F)c1n[c]ns1 + [F]", "bond_dissociation_enthalpy_kcal_per_mol": 128.3}